Computed conformers (isolated molecules, atoms numbered as in the SMILES, hydrogens last, machine-learned potential, ±0.4 kJ/mol)

F[C@H]1OCC[C@H]2CCOC[C@H]21:

conformer,shape,energy above the lowest (kJ/mol)
1,F1 on C2 axial; C7 on C6 axial; C10 on C11 equatorial; C5 on C6 equatorial; C2 on C11 axial,0.00
2,F1 on C2 equatorial; C7 on C6 equatorial; C10 on C11 axial; C5 on C6 axial; C2 on C11 equatorial,3.67
3,differs in other angles,19.91
4,differs in other angles,21.36

CC(=O)C[N@]1C[C@H]1CCl:

conformer,shape,energy above the lowest (kJ/mol)
1,C1-C2-C4-N5 32°; C2-C4-N5-C6 160°; C6-C7-C8-Cl9 155°,0.00
2,C1-C2-C4-N5 -32°; C2-C4-N5-C6 -88°; C6-C7-C8-Cl9 152°,2.04
3,C1-C2-C4-N5 -27°; C2-C4-N5-C6 -90°; C6-C7-C8-Cl9 -87°,3.06
4,C1-C2-C4-N5 30°; C2-C4-N5-C6 156°; C6-C7-C8-Cl9 -88°,3.43

CC(=O)C[N@]1C[C@@H]1CCl:

conformer,shape,energy above the lowest (kJ/mol)
1,C1-C2-C4-N5 20°; C2-C4-N5-C6 164°; C6-C7-C8-Cl9 -149°,0.00
2,C1-C2-C4-N5 -34°; C2-C4-N5-C6 -95°; C6-C7-C8-Cl9 -149°,0.83
3,C1-C2-C4-N5 161°; C2-C4-N5-C6 146°; C6-C7-C8-Cl9 83°,4.81
4,C1-C2-C4-N5 66°; C2-C4-N5-C6 150°; C6-C7-C8-Cl9 86°,4.90

CN(C)C(=S)CC(C)(C)C:

conformer,shape,energy above the lowest (kJ/mol)
1,C1-N2-C4-S5 -1°; N2-C4-C6-C7 -91°; C4-C6-C7-C8 57°,0.00
2,C1-N2-C4-S5 3°; N2-C4-C6-C7 172°; C4-C6-C7-C8 -59°,10.68

CS(=O)(=O)CC(=O)/C=C\Cc1ccccc1:

conformer,shape,energy above the lowest (kJ/mol)
1,C1-S2-C5-C6 58°; S2-C5-C6-O7 -96°; C5-C6-C8-C9 -157°; C8-C9-C10-C11 65°; C9-C10-C11-C12 -139°,0.00
2,C1-S2-C5-C6 52°; S2-C5-C6-O7 -106°; C5-C6-C8-C9 -160°; C8-C9-C10-C11 69°; C9-C10-C11-C12 -127°,0.17
3,C1-S2-C5-C6 69°; S2-C5-C6-O7 -82°; C5-C6-C8-C9 -151°; C8-C9-C10-C11 120°; C9-C10-C11-C12 -58°,0.75
4,C1-S2-C5-C6 -72°; S2-C5-C6-O7 80°; C5-C6-C8-C9 151°; C8-C9-C10-C11 -121°; C9-C10-C11-C12 -118°,0.78
5,C1-S2-C5-C6 64°; S2-C5-C6-O7 -92°; C5-C6-C8-C9 161°; C8-C9-C10-C11 -130°; C9-C10-C11-C12 -100°,3.48

O=C(Nc1cccc2c1CCN2)[C@H]1C[C@H]2SCO[C@@H]2N1:

conformer,shape,energy above the lowest (kJ/mol)
1,O1-C2-N3-C4 -2°; C2-N3-C4-C5 3°; O1-C2-C13-C14 51°; hydrogen bond N3-H···N20 2.06 Å,0.00
2,O1-C2-N3-C4 1°; C2-N3-C4-C5 -2°; O1-C2-C13-C14 50°; hydrogen bond N3-H···N20 2.07 Å,0.09
3,O1-C2-N3-C4 -5°; C2-N3-C4-C5 -132°; O1-C2-C13-C14 46°; hydrogen bond N3-H···N20 2.09 Å,3.46
4,O1-C2-N3-C4 3°; C2-N3-C4-C5 -11°; O1-C2-C13-C14 -109°; hydrogen bond N20-H···O1 2.17 Å,9.21
5,O1-C2-N3-C4 4°; C2-N3-C4-C5 -6°; O1-C2-C13-C14 -108°; hydrogen bond N20-H···O1 2.18 Å,9.22